**Calculated conformers (isolated molecules, atoms numbered as in the SMILES, hydrogens last, machine-learned potential, ±0.4 kJ/mol)**

**O=N[C@H](CCO)c1ccc([N+](=O)[O-])cc1**

conformer: shape | energy above the lowest (kJ/mol)
1: O1-N2-C3-C4 -103°; N2-C3-C4-C5 -175°; C3-C4-C5-O6 -57°; C4-C5-O6-H21 180°; N2-C3-C7-C8 -132° | 0.00
2: O1-N2-C3-C4 -115°; N2-C3-C4-C5 73°; C3-C4-C5-O6 65°; C4-C5-O6-H21 -174°; N2-C3-C7-C8 -124° | 2.79
3: O1-N2-C3-C4 5°; N2-C3-C4-C5 175°; C3-C4-C5-O6 -56°; C4-C5-O6-H21 -74°; N2-C3-C7-C8 -127° | 4.22
4: O1-N2-C3-C4 -116°; N2-C3-C4-C5 77°; C3-C4-C5-O6 63°; C4-C5-O6-H21 71°; N2-C3-C7-C8 -119° | 6.48
5: O1-N2-C3-C4 -111°; N2-C3-C4-C5 -180°; C3-C4-C5-O6 -178°; C4-C5-O6-H21 -176°; N2-C3-C7-C8 -123° | 6.80

**SCSCc1cccs1**

1: H10-S1-C2-S3 -57°; S1-C2-S3-C4 -61°; C2-S3-C4-C5 -57°; S3-C4-C5-C6 106° | 0.00
2: H10-S1-C2-S3 59°; S1-C2-S3-C4 62°; C2-S3-C4-C5 58°; S3-C4-C5-C6 66° | 3.09
3: H10-S1-C2-S3 -90°; S1-C2-S3-C4 61°; C2-S3-C4-C5 54°; S3-C4-C5-C6 -128° | 4.13
4: H10-S1-C2-S3 -160°; S1-C2-S3-C4 69°; C2-S3-C4-C5 57°; S3-C4-C5-C6 -106° | 5.28
5: H10-S1-C2-S3 144°; S1-C2-S3-C4 -68°; C2-S3-C4-C5 -58°; S3-C4-C5-C6 -65° | 8.12

**O=C(O)c1cc(NO)c(NC2CCC2)c2nn[nH]c12**

1: O1-C2-O3-H20 0°; O1-C2-C4-C5 -180°; C5-C6-N7-O8 -3°; C6-N7-O8-H23 -118°; C6-C9-N10-C11 -168° | 0.00
2: O1-C2-O3-H20 0°; O1-C2-C4-C5 -180°; C5-C6-N7-O8 32°; C6-N7-O8-H23 -127°; C6-C9-N10-C11 -70° | 6.83
3: O1-C2-O3-H20 0°; O1-C2-C4-C5 -179°; C5-C6-N7-O8 2°; C6-N7-O8-H23 -119°; C6-C9-N10-C11 -175° | 7.89
4: O1-C2-O3-H20 -1°; O1-C2-C4-C5 179°; C5-C6-N7-O8 -30°; C6-N7-O8-H23 126°; C6-C9-N10-C11 53° | 10.70
5: O1-C2-O3-H20 0°; O1-C2-C4-C5 -180°; C5-C6-N7-O8 31°; C6-N7-O8-H23 -127°; C6-C9-N10-C11 -71° | 14.46

**C[C@H](CBr)OC(=O)CCl**

1: C1-C2-C3-Br4 -61°; C1-C2-O5-C6 -161°; C2-O5-C6-O7 2°; O5-C6-C8-Cl9 -177° | 0.00
2: C1-C2-C3-Br4 175°; C1-C2-O5-C6 -83°; C2-O5-C6-O7 -3°; O5-C6-C8-Cl9 -71° | 0.59
3: C1-C2-C3-Br4 69°; C1-C2-O5-C6 -157°; C2-O5-C6-O7 -2°; O5-C6-C8-Cl9 176° | 1.03
4: C1-C2-C3-Br4 69°; C1-C2-O5-C6 -82°; C2-O5-C6-O7 0°; O5-C6-C8-Cl9 179° | 2.54
5: C1-C2-C3-Br4 -58°; C1-C2-O5-C6 -82°; C2-O5-C6-O7 -2°; O5-C6-C8-Cl9 177° | 2.95

**CC(=O)O/N=C/[SiH3]**

1: C1-C2-O4-N5 0°; C2-O4-N5-C6 -180° | 0.00
2: C1-C2-O4-N5 0°; C2-O4-N5-C6 180° | 3.77
3: C1-C2-O4-N5 179°; C2-O4-N5-C6 179° | 4.54

**CC(=O)O/N=C\[SiH3]**

1: C1-C2-O4-N5 0°; C2-O4-N5-C6 180° | 0.00
2: C1-C2-O4-N5 -180°; C2-O4-N5-C6 -180° | 2.12
3: C1-C2-O4-N5 -180°; C2-O4-N5-C6 -180° | 8.68